# Reaction energies, computed (isolated molecules, 298.15 K, machine-learned potential, ±0.03 eV)

| reaction | heat of reaction (eV) | ΔG (eV) |
| --- | --- | --- |
| CC + CCc1c[nH]c(O)n1 = CC(C)c1c[nH]c(O)n1 + C | -0.183 | -0.137 |
| CC(C)c1nc(O)[nH]c1[N+](=O)[O-] + O = CC(C)c1c[nH]c(O)n1 + O[N+](=O)[O-] | 1.312 | 1.235 |